# Conformers (computed, isolated molecules, atoms numbered as in the SMILES, hydrogens last, machine-learned potential, ±0.1 kcal/mol)

## NS(=O)(=O)c1ccccc1C[C@H](O)/C=N\O

conformer: shape | ΔE (kcal/mol)
1: H17-N1-S2-O3 -21°; N1-S2-C5-C6 -115°; C9-C10-C11-C12 -75°; C10-C11-C12-O13 -56°; C11-C12-O13-H26 -34°; hydrogen bond O13-H···O4 1.91 Å | 0.00
2: H17-N1-S2-O3 -132°; N1-S2-C5-C6 6°; C9-C10-C11-C12 -73°; C10-C11-C12-O13 -58°; C11-C12-O13-H26 -31°; hydrogen bond O13-H···O4 1.91 Å | 0.85
3: H17-N1-S2-O3 105°; N1-S2-C5-C6 -116°; C9-C10-C11-C12 -67°; C10-C11-C12-O13 69°; C11-C12-O13-H26 -178°; hydrogen bond O13-H···O16 1.99 Å | 2.03
4: H17-N1-S2-O3 129°; N1-S2-C5-C6 2°; C9-C10-C11-C12 -66°; C10-C11-C12-O13 69°; C11-C12-O13-H26 -178°; hydrogen bond O13-H···O16 1.99 Å | 2.73
5: H17-N1-S2-O3 -129°; N1-S2-C5-C6 -108°; C9-C10-C11-C12 79°; C10-C11-C12-O13 72°; C11-C12-O13-H26 -43° | 2.80

## NS(=O)(=O)c1ccccc1CCc1ccc2[nH]ncc2c1

1: H22-N1-S2-O3 104°; N1-S2-C5-C6 -114°; C9-C10-C11-C12 -86°; C10-C11-C12-C13 63°; C11-C12-C13-C14 76° | 0.00
2: H22-N1-S2-O3 21°; N1-S2-C5-C6 114°; C9-C10-C11-C12 84°; C10-C11-C12-C13 174°; C11-C12-C13-C14 -81° | 0.04
3: H22-N1-S2-O3 13°; N1-S2-C5-C6 115°; C9-C10-C11-C12 85°; C10-C11-C12-C13 174°; C11-C12-C13-C14 86° | 0.24
4: H22-N1-S2-O3 127°; N1-S2-C5-C6 6°; C9-C10-C11-C12 -82°; C10-C11-C12-C13 -174°; C11-C12-C13-C14 76° | 0.99
5: H22-N1-S2-O3 -1°; N1-S2-C5-C6 7°; C9-C10-C11-C12 -84°; C10-C11-C12-C13 -176°; C11-C12-C13-C14 -91° | 1.40

## NS(=O)(=O)c1ccccc1Cc1cccnc1

1: H18-N1-S2-O3 120°; N1-S2-C5-C6 98°; C9-C10-C11-C12 -111°; C10-C11-C12-C13 48° | 0.00
2: H18-N1-S2-O3 120°; N1-S2-C5-C6 98°; C9-C10-C11-C12 -113°; C10-C11-C12-C13 -134° | 0.16
3: H18-N1-S2-O3 -18°; N1-S2-C5-C6 -117°; C9-C10-C11-C12 -65°; C10-C11-C12-C13 -68° | 0.97
4: H18-N1-S2-O3 2°; N1-S2-C5-C6 0°; C9-C10-C11-C12 63°; C10-C11-C12-C13 70° | 1.77

## NS(=O)(=O)c1ccccc1Cc1nsc(/C=N/c2ncccn2)n1

1: H25-N1-S2-O3 27°; N1-S2-C5-C6 -106°; C9-C10-C11-C12 83°; C10-C11-C12-N13 103°; S14-C15-C16-N17 -1°; hydrogen bond N1-H···N13 2.16 Å | 0.00
2: H25-N1-S2-O3 -26°; N1-S2-C5-C6 107°; C9-C10-C11-C12 -83°; C10-C11-C12-N13 -107°; S14-C15-C16-N17 0°; hydrogen bond N1-H···N13 2.17 Å | 0.01
3: H25-N1-S2-O3 140°; N1-S2-C5-C6 -136°; C9-C10-C11-C12 -120°; C10-C11-C12-N13 -126°; S14-C15-C16-N17 -3°; hydrogen bond N1-H···N13 2.20 Å | 0.33
4: H25-N1-S2-O3 -122°; N1-S2-C5-C6 -136°; C9-C10-C11-C12 -120°; C10-C11-C12-N13 -126°; S14-C15-C16-N17 -2°; hydrogen bond N1-H···N13 2.20 Å | 0.37
5: H25-N1-S2-O3 -148°; N1-S2-C5-C6 -114°; C9-C10-C11-C12 -96°; C10-C11-C12-N13 22°; S14-C15-C16-N17 2° | 2.04

## NS(=O)(=O)c1ccccc1Cc1nsc(/C=N\c2ncccn2)n1

1: H25-N1-S2-O3 -145°; N1-S2-C5-C6 -110°; C9-C10-C11-C12 101°; C10-C11-C12-N13 -46°; S14-C15-C16-N17 166°; hydrogen bond N1-H···N23 2.13 Å | 0.00
2: H25-N1-S2-O3 -171°; N1-S2-C5-C6 -104°; C9-C10-C11-C12 77°; C10-C11-C12-N13 -102°; S14-C15-C16-N17 8°; hydrogen bond N1-H···N24 2.06 Å | 0.73
3: H25-N1-S2-O3 40°; N1-S2-C5-C6 131°; C9-C10-C11-C12 -89°; C10-C11-C12-N13 172°; S14-C15-C16-N17 170°; hydrogen bond N1-H···N23 2.21 Å | 1.35
4: H25-N1-S2-O3 -124°; N1-S2-C5-C6 -135°; C9-C10-C11-C12 -119°; C10-C11-C12-N13 -127°; S14-C15-C16-N17 151°; hydrogen bond N1-H···N13 2.24 Å | 2.69
5: H25-N1-S2-O3 -9°; N1-S2-C5-C6 135°; C9-C10-C11-C12 120°; C10-C11-C12-N13 -54°; S14-C15-C16-N17 21°; hydrogen bond N1-H···N24 2.23 Å | 3.61

## NS(=O)(=O)c1ccccc1F

1: H12-N1-S2-O3 -46°; N1-S2-C5-C6 -126° | 0.00
2: H12-N1-S2-O3 7°; N1-S2-C5-C6 -123° | 0.39
3: H12-N1-S2-O3 130°; N1-S2-C5-C6 0° | 2.79